## Calculated conformers (gas phase, atoms numbered as in the SMILES, hydrogens last, from a machine-learned potential, ±0.1 kcal/mol)

### OCC/C=C\C(F)F

conformer: shape | energy above the lowest (kcal/mol)
1: H9-O1-C2-C3 -69°; O1-C2-C3-C4 67°; C2-C3-C4-C5 -89°; C4-C5-C6-F7 -128° | 0.00
2: H9-O1-C2-C3 -172°; O1-C2-C3-C4 69°; C2-C3-C4-C5 -94°; C4-C5-C6-F7 138° | 1.13
3: H9-O1-C2-C3 -178°; O1-C2-C3-C4 -175°; C2-C3-C4-C5 -115°; C4-C5-C6-F7 120° | 1.61
4: H9-O1-C2-C3 67°; O1-C2-C3-C4 -179°; C2-C3-C4-C5 -113°; C4-C5-C6-F7 -113° | 1.99
5: H9-O1-C2-C3 62°; O1-C2-C3-C4 65°; C2-C3-C4-C5 -80°; C4-C5-C6-F7 -148° | 2.26

### OCC/C=C/c1cccs1

1: H11-O1-C2-C3 -52°; O1-C2-C3-C4 64°; C2-C3-C4-C5 -107°; C4-C5-C6-C7 179° | 0.00
2: H11-O1-C2-C3 51°; O1-C2-C3-C4 -64°; C2-C3-C4-C5 108°; C4-C5-C6-C7 2° | 1.22
3: H11-O1-C2-C3 -174°; O1-C2-C3-C4 65°; C2-C3-C4-C5 122°; C4-C5-C6-C7 -178° | 1.35
4: H11-O1-C2-C3 -180°; O1-C2-C3-C4 -177°; C2-C3-C4-C5 -117°; C4-C5-C6-C7 178° | 1.43
5: H11-O1-C2-C3 73°; O1-C2-C3-C4 -62°; C2-C3-C4-C5 -113°; C4-C5-C6-C7 177° | 1.45

### OCC/C=C\c1cccs1

1: H11-O1-C2-C3 -57°; O1-C2-C3-C4 62°; C2-C3-C4-C5 -105°; C4-C5-C6-C7 34° | 0.00
2: H11-O1-C2-C3 -48°; O1-C2-C3-C4 65°; C2-C3-C4-C5 -128°; C4-C5-C6-C7 -36° | 1.39
3: H11-O1-C2-C3 -176°; O1-C2-C3-C4 67°; C2-C3-C4-C5 -113°; C4-C5-C6-C7 40° | 1.54
4: H11-O1-C2-C3 174°; O1-C2-C3-C4 -65°; C2-C3-C4-C5 -148°; C4-C5-C6-C7 -28° | 1.67
5: H11-O1-C2-C3 68°; O1-C2-C3-C4 -60°; C2-C3-C4-C5 -97°; C4-C5-C6-C7 27° | 1.77